# Computed binding of pairs of molecules (isolated molecules, best geometry found, against the relaxed molecules far apart, ±0.1 kcal/mol)

pair	energy gained on contact (kcal/mol)	closest contact
NCO[SiH2]CF with C=C (ethylene)	1.9	H···H 2.60 Å
CC(C)[P@@H]CF with Cl (hydrogen chloride)	4.7	P···H 2.45 Å
C#C[C@@H](C)C=O with c1ccccc1 (benzene)	4.9	H···C 2.74 Å
C=C(C)CC=O with C1CCOC1 (tetrahydrofuran)	5.2	H···H 2.34 Å
C=C(C)CP with OC=O	6.5	C···H 2.24 Å
CO (methanol) with OCCO (ethylene glycol)	7.0	O···H 1.88 Å
OC1=NNCC1 with CSC (dimethyl sulfide)	9.1	H···S 2.24 Å
COC[C@@H](N)O with O=c1cc[nH]c(=O)[nH]1 (uracil)	12.9	H···O 1.81 Å